## Vibrations (computed, isolated molecules, harmonic)

### N#CC[P@@H]CCF, C4H7FNP

Harmonic vibrations (cm^-1): 43, 92, 140, 154, 240, 292, 365, 454, 491, 655, 676, 732, 801, 876, 940, 969, 978, 1030, 1100, 1206, 1221, 1247, 1254, 1329, 1423, 1451, 1456, 1523, 2287, 2416, 3047, 3064, 3078, 3102, 3123, 3135
Zero-point energy: 277 kJ/mol
Entropy at 298.15 K (vibrations below 60 cm^-1 counted as 60): 376.9 J/(mol K)
Rotational constants (GHz): 2.751, 1.577, 1.289

### N#CC[P@@H]C[N+](=O)[O-], C3H5N2O2P

Harmonic vibrations (cm^-1): 37, 46, 103, 166, 200, 280, 363, 472, 477, 585, 687, 704, 728, 788, 850, 886, 937, 972, 990, 1190, 1214, 1245, 1280, 1397, 1447, 1452, 1604, 2295, 2426, 3070, 3099, 3128, 3178
Zero-point energy: 229 kJ/mol
Entropy at 298.15 K (vibrations below 60 cm^-1 counted as 60): 389.1 J/(mol K)
Rotational constants (GHz): 2.808, 1.194, 0.974

### N#CC[P@@H]C[SiH3], C3H8NPSi

Harmonic vibrations (cm^-1): 44, 81, 120, 131, 172, 255, 362, 489, 519, 559, 666, 695, 727, 771, 800, 908, 943, 950, 965, 968, 982, 1110, 1128, 1203, 1238, 1426, 1451, 2256, 2260, 2264, 2287, 2408, 3033, 3068, 3094, 3121
Zero-point energy: 260 kJ/mol
Entropy at 298.15 K (vibrations below 60 cm^-1 counted as 60): 387.2 J/(mol K)
Rotational constants (GHz): 4.055, 1.170, 0.963

### N#CC[P@@H][N+](=O)[O-], C2H3N2O2P

Harmonic vibrations (cm^-1): 54, 62, 153, 219, 327, 344, 433, 488, 574, 676, 747, 840, 892, 938, 976, 1209, 1259, 1351, 1434, 1570, 2298, 2459, 3066, 3126
Zero-point energy: 153 kJ/mol
Entropy at 298.15 K (vibrations below 60 cm^-1 counted as 60): 366.3 J/(mol K)
Rotational constants (GHz): 3.381, 1.685, 1.395